Bonds broken and formed (calculated, gas phase, 298.15 K, bond dissociation enthalpies in kJ/mol, from a machine-learned potential, ±3 kJ/mol)

N#Cc1ccc(C2=CC2c2ccccc2)cc1 + hydrogen chloride, Cl → N#Cc1ccc(C2=CC2(Cl)c2ccccc2)cc1 + hydrogen, [H][H]
Broken: C-H in N#Cc1ccc(C2=CC2c2ccccc2)cc1 366.1, Cl-H in hydrogen chloride, Cl 431.1
Formed: C-Cl in N#Cc1ccc(C2=CC2(Cl)c2ccccc2)cc1 309.8, H-H in hydrogen, [H][H] 435.4
ΔH = 797.2 - 745.2 = 52.0 kJ/mol